**Enthalpies of isomers (computed, isolated molecules, 298.15 K, ±0.3 kcal/mol)**

**C17H19N5O2**

isomer,enthalpy above the lowest of these (kcal/mol)
CNc1ccnnc1/N=C/COC(=O)c1cccc2c1C[C@@H](N)C2,0.0
CNc1ccnnc1/N=C\COC(=O)c1cccc2c1C[C@@H](N)C2,4.0

**C7H12F3N2O5PS2**

isomer,enthalpy above the lowest of these (kcal/mol)
CP(C)[C@@H]1S[C@@](C)([N+](=O)[O-])O[C@@]1(C(F)(F)F)S(N)(=O)=O,0.0
CP(C)[C@@H]1S[C@](C)([N+](=O)[O-])O[C@]1(C(F)(F)F)S(N)(=O)=O,0.5
CP(C)[C@@H]1S[C@](C)([N+](=O)[O-])O[C@@]1(C(F)(F)F)S(N)(=O)=O,3.0
CP(C)[C@@H]1S[C@@](C)([N+](=O)[O-])O[C@]1(C(F)(F)F)S(N)(=O)=O,3.5

**C6H7F3**

isomer,enthalpy above the lowest of these (kcal/mol)
C=C[C@@H]1C[C@H]1C(F)(F)F,0.0
C=C[C@@H]1C[C@@H]1C(F)(F)F,1.1